**Conformers, computed (isolated molecules, atoms numbered as in the SMILES, hydrogens last, ±0.1 kcal/mol)**

CC(=O)/C=C/C=N/CC(=O)O

conformer: shape | ΔE (kcal/mol)
1: C1-C2-C4-C5 1°; C4-C5-C6-N7 -180°; C6-N7-C8-C9 141°; N7-C8-C9-O10 -167°; C8-C9-O11-H20 -3°; hydrogen bond O11-H···N7 1.98 Å | 0.00
2: C1-C2-C4-C5 0°; C4-C5-C6-N7 180°; C6-N7-C8-C9 -178°; N7-C8-C9-O10 179°; C8-C9-O11-H20 0°; hydrogen bond O11-H···N7 1.94 Å | 0.49
3: C1-C2-C4-C5 -180°; C4-C5-C6-N7 180°; C6-N7-C8-C9 -141°; N7-C8-C9-O10 167°; C8-C9-O11-H20 3°; hydrogen bond O11-H···N7 1.98 Å | 0.56
4: C1-C2-C4-C5 0°; C4-C5-C6-N7 -179°; C6-N7-C8-C9 -88°; N7-C8-C9-O10 29°; C8-C9-O11-H20 -176° | 0.80
5: C1-C2-C4-C5 2°; C4-C5-C6-N7 -179°; C6-N7-C8-C9 -114°; N7-C8-C9-O10 -138°; C8-C9-O11-H20 178° | 1.18

CC(=O)/C=C/C=N\CC(=O)O

1: C1-C2-C4-C5 0°; C4-C5-C6-N7 180°; C6-N7-C8-C9 180°; N7-C8-C9-O10 180°; C8-C9-O11-H20 0°; hydrogen bond O11-H···N7 1.93 Å | 0.00
2: C1-C2-C4-C5 -179°; C4-C5-C6-N7 -179°; C6-N7-C8-C9 -180°; N7-C8-C9-O10 179°; C8-C9-O11-H20 1°; hydrogen bond O11-H···N7 1.92 Å | 0.13
3: C1-C2-C4-C5 2°; C4-C5-C6-N7 -180°; C6-N7-C8-C9 -75°; N7-C8-C9-O10 28°; C8-C9-O11-H20 -178° | 1.32
4: C1-C2-C4-C5 -3°; C4-C5-C6-N7 177°; C6-N7-C8-C9 77°; N7-C8-C9-O10 -32°; C8-C9-O11-H20 177° | 1.33
5: C1-C2-C4-C5 -178°; C4-C5-C6-N7 178°; C6-N7-C8-C9 76°; N7-C8-C9-O10 -24°; C8-C9-O11-H20 177° | 1.67

CC(=O)/C=C\C=N/CC(=O)O

1: C1-C2-C4-C5 -169°; C4-C5-C6-N7 -175°; C6-N7-C8-C9 178°; N7-C8-C9-O10 -180°; C8-C9-O11-H20 0°; hydrogen bond O11-H···N7 1.91 Å | 0.00
2: C1-C2-C4-C5 165°; C4-C5-C6-N7 177°; C6-N7-C8-C9 79°; N7-C8-C9-O10 -29°; C8-C9-O11-H20 177° | 2.33

CC(=O)/C=C/C=N/CCO

1: C1-C2-C4-C5 0°; C4-C5-C6-N7 180°; C6-N7-C8-C9 132°; N7-C8-C9-O10 59°; C8-C9-O10-H21 -47° | 0.00
2: C1-C2-C4-C5 -179°; C4-C5-C6-N7 179°; C6-N7-C8-C9 -133°; N7-C8-C9-O10 -59°; C8-C9-O10-H21 47° | 0.87
3: C1-C2-C4-C5 0°; C4-C5-C6-N7 179°; C6-N7-C8-C9 105°; N7-C8-C9-O10 -70°; C8-C9-O10-H21 166° | 1.39
4: C1-C2-C4-C5 -1°; C4-C5-C6-N7 179°; C6-N7-C8-C9 118°; N7-C8-C9-O10 178°; C8-C9-O10-H21 -72° | 2.24

CC(=O)/C=C/C=N\CCO

1: C1-C2-C4-C5 -1°; C4-C5-C6-N7 179°; C6-N7-C8-C9 168°; N7-C8-C9-O10 57°; C8-C9-O10-H21 -51°; hydrogen bond O10-H···N7 2.29 Å | 0.00
2: C1-C2-C4-C5 179°; C4-C5-C6-N7 179°; C6-N7-C8-C9 -164°; N7-C8-C9-O10 -57°; C8-C9-O10-H21 50°; hydrogen bond O10-H···N7 2.29 Å | 0.14
3: C1-C2-C4-C5 -3°; C4-C5-C6-N7 176°; C6-N7-C8-C9 100°; N7-C8-C9-O10 -67°; C8-C9-O10-H21 73° | 0.51
4: C1-C2-C4-C5 -1°; C4-C5-C6-N7 178°; C6-N7-C8-C9 94°; N7-C8-C9-O10 -73°; C8-C9-O10-H21 165° | 1.10

CC(=O)/C=C/C=N/CO

1: C1-C2-C4-C5 0°; C4-C5-C6-N7 -180°; C6-N7-C8-O9 1°; N7-C8-O9-H18 -179° | 0.00
2: C1-C2-C4-C5 -1°; C4-C5-C6-N7 179°; C6-N7-C8-O9 -129°; N7-C8-O9-H18 -49° | 0.22
3: C1-C2-C4-C5 -179°; C4-C5-C6-N7 -179°; C6-N7-C8-O9 0°; N7-C8-O9-H18 179° | 0.94
4: C1-C2-C4-C5 -180°; C4-C5-C6-N7 179°; C6-N7-C8-O9 -130°; N7-C8-O9-H18 -49° | 1.10